**Bond lengths and angles, computed (gas phase, atoms numbered as in the SMILES, hydrogens last)**

C=CCC(=O)C(=O)C1CC1:

bond	length (Å)
C1=C2	1.332
C2-C3	1.504
C3-C4	1.510
C4=O5	1.209
C4-C6	1.538
C6=O7	1.215
C6-C8	1.471
C8-C9	1.517
C9-C10	1.482
C10-C8	1.517

angle	value (degrees)
C1-C2-C3	123.2
C2-C3-C4	110.8
C3-C4-O5	123.6
C3-C4-C6	116.5
O5-C4-C6	119.9
C4-C6-O7	118.9
C4-C6-C8	117.1
O7-C6-C8	124.0
C6-C8-C9	116.2
C6-C8-C10	116.3
C9-C8-C10	58.5
C8-C9-C10	60.7
C9-C10-C8	60.8

C=CCC(=O)C(=O)Cc1ccccc1:

bond	length (Å)
C1=C2	1.332
C2-C3	1.508
C3-C4	1.502
C4=O5	1.210
C4-C6	1.540
C6=O7	1.209
C6-C8	1.509
C8-C9	1.511
C9:C10	1.395
C10:C11	1.389
C11:C12	1.391
C12:C13	1.390
C13:C14	1.391
C14:C9	1.393

angle	value (degrees)
C1-C2-C3	124.9
C2-C3-C4	111.3
C3-C4-O5	124.5
C3-C4-C6	116.4
O5-C4-C6	119.1
C4-C6-O7	119.7
C4-C6-C8	116.2
O7-C6-C8	124.1
C6-C8-C9	108.6
C8-C9-C10	119.6
C8-C9-C14	121.1
C10-C9-C14	119.2
C9-C10-C11	120.5
C10-C11-C12	120.1